**Enthalpies of homolysis, computed (gas phase, 298.15 K, ±0.5 kcal/mol)**

CC(=O)Nc1cccc(OCBr)c1

| bond | radicals formed | enthalpy of homolysis (kcal/mol) |
| --- | --- | --- |
| C-C | [CH3] + O=[C]Nc1cccc(OCBr)c1 | 88.3 |
| C-N | C[C]=O + [NH]c1cccc(OCBr)c1 | 83.4 |
| C-N | CC([NH])=O + BrCOc1c[c]ccc1 | 110.2 |
| C-O | CC(=O)Nc1c[c]ccc1 + [O]CBr | 100.6 |
| C-O | CC(=O)Nc1cccc([O])c1 + [CH2]Br | 66.7 |
| C-Br | [CH2]Oc1cccc(NC(C)=O)c1 + [Br] | 68.5 |
| C-H | [CH2]C(=O)Nc1cccc(OCBr)c1 + [H] | 97.9 |
| N-H | CC(=O)[N]c1cccc(OCBr)c1 + [H] | 96.1 |
| C-H | CC(=O)Nc1[c]ccc(OCBr)c1 + [H] | 114.1 |
| C-H | CC(=O)Nc1c[c]cc(OCBr)c1 + [H] | 113.1 |
| C-H | CC(=O)Nc1cc[c]c(OCBr)c1 + [H] | 114.0 |
| C-H | CC(=O)Nc1cccc(O[CH]Br)c1 + [H] | 97.7 |
| C-H | CC(=O)Nc1[c]c(OCBr)ccc1 + [H] | 112.3 |

CCCSCCl

| bond | radicals formed | enthalpy of homolysis (kcal/mol) |
| --- | --- | --- |
| C-C | [CH3] + [CH2]CSCCl | 88.4 |
| C-C | [CH2]C + [CH2]SCCl | 83.0 |
| C-S | [CH2]CC + [S]CCl | 75.5 |
| C-S | CCC[S] + [CH2]Cl | 71.3 |
| C-Cl | [CH2]SCCC + [Cl] | 75.9 |
| C-H | [CH2]CCSCCl + [H] | 101.5 |
| C-H | C[CH]CSCCl + [H] | 97.0 |
| C-H | CC[CH]SCCl + [H] | 94.3 |
| C-H | CCCS[CH]Cl + [H] | 91.8 |

COc1ccccc1C(C)(C)C

| bond | radicals formed | enthalpy of homolysis (kcal/mol) |
| --- | --- | --- |
| C-O | [CH3] + CC(C)(C)c1ccccc1[O] | 61.9 |
| C-O | C[O] + CC(C)(C)c1[c]cccc1 | 98.4 |
| C-C | COc1[c]cccc1 + C[C](C)C | 96.2 |
| C-C | COc1ccccc1[C](C)C + [CH3] | 77.1 |
| C-H | [CH2]Oc1ccccc1C(C)(C)C + [H] | 97.1 |
| C-H | COc1[c]cccc1C(C)(C)C + [H] | 111.6 |
| C-H | COc1c[c]ccc1C(C)(C)C + [H] | 112.7 |
| C-H | COc1cc[c]cc1C(C)(C)C + [H] | 113.3 |
| C-H | COc1ccc[c]c1C(C)(C)C + [H] | 110.5 |
| C-H | [CH2]C(C)(C)c1ccccc1OC + [H] | 101.9 |

CC1(C)OCCO1

| bond | radicals formed | enthalpy of homolysis (kcal/mol) |
| --- | --- | --- |
| C-C | [CH3] + C[C]1OCCO1 | 86.7 |
| C-H | [CH2]C1(C)OCCO1 + [H] | 104.1 |
| C-H | CC1(C)O[CH]CO1 + [H] | 94.7 |

CCc1cc2cccc(C#N)c2[nH]1

| bond | radicals formed | enthalpy of homolysis (kcal/mol) |
| --- | --- | --- |
| C-C | [CH3] + [CH2]c1cc2cccc(C#N)c2[nH]1 | 75.1 |
| C-C | [CH2]C + N#Cc1cccc2c[c][nH]c12 | 111.1 |
| C-C | CCc1cc2ccc[c]c2[nH]1 + [C]#N | 136.9 |
| C-H | [CH2]Cc1cc2cccc(C#N)c2[nH]1 + [H] | 101.5 |
| C-H | C[CH]c1cc2cccc(C#N)c2[nH]1 + [H] | 84.9 |
| C-H | CCc1[c]c2cccc(C#N)c2[nH]1 + [H] | 120.2 |
| C-H | CCc1cc2[c]ccc(C#N)c2[nH]1 + [H] | 113.2 |
| C-H | CCc1cc2c[c]cc(C#N)c2[nH]1 + [H] | 113.6 |
| C-H | CCc1cc2cc[c]c(C#N)c2[nH]1 + [H] | 114.7 |
| N-H | CCC1=Cc2cccc(C#N)c2[N]1 + [H] | 95.0 |

COC(=O)CC1(CO)CCCCS1

| bond | radicals formed | enthalpy of homolysis (kcal/mol) |
| --- | --- | --- |
| C-O | [CH3] + [O]C(=O)CC1(CO)CCCCS1 | 89.2 |
| C-O | C[O] + O=[C]CC1(CO)CCCCS1 | 102.7 |
| C-C | CO[C]=O + [CH2]C1(CO)CCCCS1 | 93.4 |
| C-C | [CH2]C(=O)OC + OC[C]1CCCCS1 | 79.9 |
| C-C | COC(=O)C[C]1CCCCS1 + [CH2]O | 81.2 |
| C-O | [CH2]C1(CC(=O)OC)CCCCS1 + [OH] | 96.2 |
| C-H | [CH2]OC(=O)CC1(CO)CCCCS1 + [H] | 99.8 |
| C-H | COC(=O)[CH]C1(CO)CCCCS1 + [H] | 94.3 |
| C-H | COC(=O)CC1([CH]O)CCCCS1 + [H] | 93.7 |
| O-H | COC(=O)CC1(C[O])CCCCS1 + [H] | 106.9 |
| C-H | COC(=O)CC1(CO)[CH]CCCS1 + [H] | 99.0 |
| C-H | COC(=O)CC1(CO)C[CH]CCS1 + [H] | 98.4 |
| C-H | COC(=O)CC1(CO)CC[CH]CS1 + [H] | 98.6 |
| C-H | COC(=O)CC1(CO)CCC[CH]S1 + [H] | 93.6 |

COC(O)(CCCO)CC(=O)O

| bond | radicals formed | enthalpy of homolysis (kcal/mol) |
| --- | --- | --- |
| C-O | [CH3] + [O]C(O)(CCCO)CC(=O)O | 83.4 |
| C-O | C[O] + O=C(O)C[C](O)CCCO | 86.5 |
| C-O | CO[C](CCCO)CC(=O)O + [OH] | 101.4 |
| C-C | CO[C](O)CC(=O)O + [CH2]CCO | 88.4 |
| C-C | [CH2]C(O)(CC(=O)O)OC + [CH2]CO | 89.8 |
| C-C | [CH2]CC(O)(CC(=O)O)OC + [CH2]O | 84.7 |
| C-O | [CH2]CCC(O)(CC(=O)O)OC + [OH] | 95.8 |
| C-C | CO[C](O)CCCO + [CH2]C(=O)O | 83.6 |
| C-C | [CH2]C(O)(CCCO)OC + O=[C]O | 92.0 |
| C-O | COC(O)(C[C]=O)CCCO + [OH] | 110.1 |
| C-H | [CH2]OC(O)(CCCO)CC(=O)O + [H] | 96.1 |
| O-H | COC([O])(CCCO)CC(=O)O + [H] | 109.2 |
| C-H | COC(O)([CH]CCO)CC(=O)O + [H] | 99.2 |
| C-H | COC(O)(C[CH]CO)CC(=O)O + [H] | 98.4 |
| C-H | COC(O)(CC[CH]O)CC(=O)O + [H] | 95.6 |
| O-H | COC(O)(CCC[O])CC(=O)O + [H] | 104.0 |
| C-H | COC(O)([CH]C(=O)O)CCCO + [H] | 96.6 |
| O-H | COC(O)(CCCO)CC([O])=O + [H] | 109.1 |